# Conformers, computed (isolated molecules, atoms numbered as in the SMILES, hydrogens last, machine-learned potential, ±0.004 eV)

## CS(=O)(=O)[C@]1(Cl)CCC[C@@H](Cl)O1

| conformer | shape | relative energy (eV) |
| --- | --- | --- |
| 1 | C1-S2-C5-Cl6 -61°; S2 on C5 equatorial; Cl6 on C5 axial; Cl11 on C10 axial | 0.000 |
| 2 | C1-S2-C5-Cl6 -57°; S2 on C5 axial; Cl6 on C5 equatorial; Cl11 on C10 equatorial | 0.064 |
| 3 | C1-S2-C5-Cl6 56°; S2 on C5 equatorial; Cl6 on C5 axial; Cl11 on C10 axial | 0.154 |
| 4 | C1-S2-C5-Cl6 -60° | 0.157 |
| 5 | C1-S2-C5-Cl6 -167°; S2 on C5 equatorial; Cl6 on C5 axial; Cl11 on C10 axial | 0.159 |

## CO/C(CC1CCC1)=N/Cc1cccs1

| conformer | shape | relative energy (eV) |
| --- | --- | --- |
| 1 | C1-O2-C3-C4 176°; O2-C3-C4-C5 -78°; C3-C4-C5-C6 72°; C3-N9-C10-C11 -73°; N9-C10-C11-C12 131° | 0.000 |
| 2 | C1-O2-C3-C4 178°; O2-C3-C4-C5 -91°; C3-C4-C5-C6 66°; C3-N9-C10-C11 93°; N9-C10-C11-C12 -139° | 0.043 |
| 3 | C1-O2-C3-C4 177°; O2-C3-C4-C5 -90°; C3-C4-C5-C6 171°; C3-N9-C10-C11 86°; N9-C10-C11-C12 -139° | 0.043 |
| 4 | C1-O2-C3-C4 -180°; O2-C3-C4-C5 -88°; C3-C4-C5-C6 -49°; C3-N9-C10-C11 94°; N9-C10-C11-C12 -143° | 0.053 |
| 5 | C1-O2-C3-C4 177°; O2-C3-C4-C5 -80°; C3-C4-C5-C6 82°; C3-N9-C10-C11 -73°; N9-C10-C11-C12 130° | 0.056 |

## O=C(OCC(O)(F)F)c1ccc(O)[nH]1

| conformer | shape | relative energy (eV) |
| --- | --- | --- |
| 1 | O1-C2-O3-C4 -9°; C2-O3-C4-C5 84°; O3-C4-C5-O6 -65°; C4-C5-O6-H17 -1°; O1-C2-C9-C10 179°; hydrogen bond O6-H···O1 1.81 Å | 0.000 |
| 2 | O1-C2-O3-C4 7°; C2-O3-C4-C5 -84°; O3-C4-C5-O6 63°; C4-C5-O6-H17 5°; O1-C2-C9-C10 1°; hydrogen bond O6-H···O1 1.83 Å | 0.035 |
| 3 | O1-C2-O3-C4 0°; C2-O3-C4-C5 -180°; O3-C4-C5-O6 180°; C4-C5-O6-H17 -180°; O1-C2-C9-C10 -180° | 0.105 |
| 4 | O1-C2-O3-C4 0°; C2-O3-C4-C5 -179°; O3-C4-C5-O6 -62°; C4-C5-O6-H17 176°; O1-C2-C9-C10 -180° | 0.111 |
| 5 | O1-C2-O3-C4 -5°; C2-O3-C4-C5 -107°; O3-C4-C5-O6 62°; C4-C5-O6-H17 -173°; O1-C2-C9-C10 179° | 0.114 |

## CCBC1CCC1

| conformer | shape | relative energy (eV) |
| --- | --- | --- |
| 1 | C1-C2-B3-C4 -9°; C2-B3-C4-C5 -86° | 0.000 |
| 2 | C1-C2-B3-C4 -179°; C2-B3-C4-C5 -134° | 0.019 |
| 3 | C1-C2-B3-C4 178°; C2-B3-C4-C5 -98° | 0.020 |
| 4 | C1-C2-B3-C4 -129°; C2-B3-C4-C5 -87° | 0.047 |
| 5 | C1-C2-B3-C4 -146°; C2-B3-C4-C5 93° | 0.048 |